**Computed reaction enthalpies from bond strengths (isolated molecules, 298.15 K, bond dissociation enthalpies in kJ/mol, ±1.9 kJ/mol)**

C=CS(C)(=O)=O + chlorine, ClCl -> CS(=O)(=O)C=CCl + hydrogen chloride, Cl
Broken: C-H in C=CS(C)(=O)=O 465, Cl-Cl in chlorine, ClCl 242
Formed: C-Cl in CS(=O)(=O)C=CCl 393, H-Cl in hydrogen chloride, Cl 431
ΔH = 707 - 824 = -117 kJ/mol